Calculated conformers (isolated molecules, atoms numbered as in the SMILES, hydrogens last, ±0.1 kcal/mol)

CC(=O)n1nc([C@@](N)(CS)c2nnn[nH]2)c2c1NCC2:

| conformer | shape | ΔE (kcal/mol) |
| --- | --- | --- |
| 1 | C1-C2-N4-N5 -6°; N5-C6-C7-N8 -24°; C6-C7-N8-H24 155°; C6-C7-C9-S10 -178°; C7-C9-S10-H28 93° | 0.00 |
| 2 | C1-C2-N4-N5 -5°; N5-C6-C7-N8 160°; C6-C7-N8-H24 171°; C6-C7-C9-S10 -171°; C7-C9-S10-H28 -61°; hydrogen bond N15-H···N5 2.10 Å | 0.04 |
| 3 | C1-C2-N4-N5 5°; N5-C6-C7-N8 158°; C6-C7-N8-H24 -73°; C6-C7-C9-S10 -171°; C7-C9-S10-H28 -61°; hydrogen bond N15-H···N5 2.09 Å | 0.06 |
| 4 | C1-C2-N4-N5 -5°; N5-C6-C7-N8 2°; C6-C7-N8-H24 73°; C6-C7-C9-S10 175°; C7-C9-S10-H28 61° | 1.27 |
| 5 | C1-C2-N4-N5 -5°; N5-C6-C7-N8 3°; C6-C7-N8-H24 86°; C6-C7-C9-S10 -176°; C7-C9-S10-H28 -154° | 2.26 |

CO[C@@H]1[C@@H](N)N[C@@H](Cl)[C@@]1(NS(=O)(=O)c1n[nH]c(C)n1)C(N)=O:

| conformer | shape | ΔE (kcal/mol) |
| --- | --- | --- |
| 1 | C1-O2-C3-C4 -85°; C3-C4-N5-H28 -175°; C7-C9-N10-S11 33°; C9-N10-S11-O12 35°; N10-S11-C14-N15 116°; hydrogen bond N10-H···O2 2.03 Å; hydrogen bond N21-H···O12 1.99 Å | 0.00 |
| 2 | C1-O2-C3-C4 -158°; C3-C4-N5-H28 67°; C7-C9-N10-S11 34°; C9-N10-S11-O12 38°; N10-S11-C14-N15 -72°; hydrogen bond N10-H···O2 2.03 Å; hydrogen bond N21-H···O12 1.93 Å | 0.11 |
| 3 | C1-O2-C3-C4 -155°; C3-C4-N5-H28 46°; C7-C9-N10-S11 -59°; C9-N10-S11-O12 11°; N10-S11-C14-N15 -51°; hydrogen bond N10-H···O22 2.05 Å | 4.92 |
| 4 | C1-O2-C3-C4 -80°; C3-C4-N5-H28 44°; C7-C9-N10-S11 55°; C9-N10-S11-O12 -176°; N10-S11-C14-N15 142°; hydrogen bond N5-H···O22 2.18 Å; hydrogen bond N10-H···O2 1.92 Å; hydrogen bond N21-H···O13 1.84 Å | 5.31 |
| 5 | C1-O2-C3-C4 -74°; C3-C4-N5-H28 63°; C7-C9-N10-S11 176°; C9-N10-S11-O12 -76°; N10-S11-C14-N15 -79°; hydrogen bond N5-H···O22 2.30 Å; hydrogen bond N21-H···O12 1.95 Å | 6.18 |

CO[C@@H]1[C@@H](N)N[C@@H](Cl)[C@]1(NS(=O)(=O)c1n[nH]c(C)n1)C(N)=O:

| conformer | shape | ΔE (kcal/mol) |
| --- | --- | --- |
| 1 | C1-O2-C3-C4 -75°; C3-C4-N5-H28 -174°; C7-C9-N10-S11 -179°; C9-N10-S11-O12 170°; N10-S11-C14-N15 148°; hydrogen bond N21-H···O2 1.94 Å | 0.00 |
| 2 | C1-O2-C3-C4 -75°; C3-C4-N5-H28 -171°; C7-C9-N10-S11 159°; C9-N10-S11-O12 52°; N10-S11-C14-N15 142°; hydrogen bond N21-H···O12 1.84 Å | 1.64 |
| 3 | C1-O2-C3-C4 -160°; C3-C4-N5-H28 -63°; C7-C9-N10-S11 -62°; C9-N10-S11-O12 -2°; N10-S11-C14-N15 174°; hydrogen bond N21-H···N19 2.16 Å | 2.76 |
| 4 | C1-O2-C3-C4 -157°; C3-C4-N5-H28 -169°; C7-C9-N10-S11 -65°; C9-N10-S11-O12 -176°; N10-S11-C14-N15 92° | 2.85 |
| 5 | C1-O2-C3-C4 -71°; C3-C4-N5-H28 -176°; C7-C9-N10-S11 171°; C9-N10-S11-O12 45°; N10-S11-C14-N15 -39° | 3.02 |

CO[C@@H]1[C@@H](N)N[C@H](Cl)[C@@]1(NS(=O)(=O)c1n[nH]c(C)n1)C(N)=O:

| conformer | shape | ΔE (kcal/mol) |
| --- | --- | --- |
| 1 | C1-O2-C3-C4 -85°; C3-C4-N5-H28 -71°; C7-C9-N10-S11 -172°; C9-N10-S11-O12 117°; N10-S11-C14-N15 -142°; hydrogen bond N21-H···N19 2.07 Å | 0.00 |
| 2 | C1-O2-C3-C4 -76°; C3-C4-N5-H28 64°; C7-C9-N10-S11 65°; C9-N10-S11-O12 42°; N10-S11-C14-N15 -90°; hydrogen bond N6-H···O22 2.18 Å | 3.69 |
| 3 | C1-O2-C3-C4 -75°; C3-C4-N5-H28 73°; C7-C9-N10-S11 59°; C9-N10-S11-O12 16°; N10-S11-C14-N15 147°; hydrogen bond N21-H···N19 2.06 Å | 4.09 |
| 4 | C1-O2-C3-C4 -84°; C3-C4-N5-H28 53°; C7-C9-N10-S11 61°; C9-N10-S11-O12 -120°; N10-S11-C14-N15 141°; hydrogen bond N5-H···O22 2.18 Å; hydrogen bond N21-H···N19 2.01 Å | 4.80 |
| 5 | C1-O2-C3-C4 -84°; C3-C4-N5-H28 52°; C7-C9-N10-S11 69°; C9-N10-S11-O12 36°; N10-S11-C14-N15 97° | 5.11 |